# Geometry and vibrations (computed, gas phase, Å, at the energy minimum)

## O/N=C(/CC1CCC1)OC(F)(F)F, C7H10F3NO2

Frequencies (harmonic, cm-1): 32, 41, 71, 86, 110, 151, 186, 242, 266, 295, 326, 407, 419, 441, 484, 560, 587, 621, 641, 683, 722, 776, 801, 832, 891, 916, 940, 969, 982, 993, 1018, 1067, 1132, 1156, 1200, 1210, 1214, 1232, 1257, 1260, 1270, 1274, 1290, 1306, 1311, 1360, 1415, 1431, 1477, 1484, 1492, 1519, 1739, 3038, 3052, 3054, 3070, 3073, 3088, 3116, 3126, 3138, 3842
Zero-point energy: 110.3 kcal/mol
Entropy at 298.15 K (vibrations below 60 cm^-1 counted as 60): 470.0 J/(mol K)
Rotational constants (GHz): 1.282, 0.462, 0.381

23
O/N=C(/CC1CCC1)OC(F)(F)F
C 1.7595 -1.1442 -1.3062
C 1.8120 -0.2390 0.6433
H 1.7708 -0.3157 -2.0158
C -0.5172 -0.0993 -0.5860
H 3.1371 -1.9257 0.2043
H -1.0993 -0.6271 -1.3457
O -2.1367 0.0952 2.6634
O -2.6009 0.8939 0.3702
H -1.7971 -0.3162 3.4611
F -3.7766 2.5474 -0.3459
H 1.7176 -2.0820 -1.8558
H 3.7549 -0.4265 -0.5103
C 0.7052 -0.9044 -0.2021
H 1.8084 -0.4251 1.7134
F -2.5784 1.4956 -1.7815
H 1.8335 0.8380 0.4684
N -1.1713 -0.2637 1.7251
C 2.8549 -0.9688 -0.2316
F -1.6334 2.7699 -0.3339
H 0.4093 -1.8493 0.2530
H -0.1965 0.8405 -1.0409
C -2.6359 1.9104 -0.5146
C -1.4201 0.1964 0.5680

## O=C(S)CC(=O)B(O)O, C3H5BO4S

Frequencies (harmonic, cm-1): 32, 63, 87, 174, 188, 293, 324, 360, 381, 449, 475, 516, 606, 648, 657, 687, 749, 810, 899, 955, 1045, 1074, 1108, 1135, 1214, 1277, 1373, 1471, 1515, 1704, 1730, 2720, 3060, 3149, 3714, 3818
Zero-point energy: 57.8 kcal/mol
Entropy at 298.15 K (vibrations below 60 cm^-1 counted as 60): 408.3 J/(mol K)
Rotational constants (GHz): 2.414, 0.832, 0.680

14
O=C(S)CC(=O)B(O)O
B -1.2435 -0.2464 1.2549
H -1.4843 -2.0352 1.8719
C 1.1067 0.1919 -0.1394
H 1.9734 -0.3790 -0.4585
C 0.0947 -0.7679 0.4934
H -1.2145 1.5835 0.5919
O -1.6748 1.0258 1.2327
H 1.3978 0.9264 0.6141
O 0.3266 -1.9632 0.4727
S 0.8218 0.5014 -2.9311
C 0.4685 0.9709 -1.2674
O -1.9110 -1.1781 1.9657
O -0.3070 1.8789 -1.0639
H 1.6455 -0.5092 -2.6371